Calculated geometry (isolated molecules, Å, at the energy minimum):

27
C9H10FN3O4
H 1.532 1.416 2.269
O 0.211 -0.152 1.437
C 0.693 0.278 -3.265
H -1.334 1.838 4.389
H -1.890 -0.612 4.007
O -0.576 -2.138 0.717
C -0.112 -1.049 0.500
H 1.093 -0.930 -5.601
H -0.714 -2.252 -1.845
C 0.458 0.637 3.654
H -0.467 -0.089 -5.616
O 1.003 0.794 -4.442
N 0.056 -0.890 -3.202
F -2.421 -0.080 2.150
C 0.611 0.044 -5.596
H 0.647 0.294 4.669
O 1.603 1.302 3.222
N 0.815 0.614 -1.020
H 0.221 -1.551 2.967
C -0.925 1.319 3.528
H 0.940 0.639 -6.440
C 0.182 -0.553 -0.871
N 1.084 1.047 -2.231
C -0.199 -1.310 -1.972
H -0.942 1.964 2.651
C -0.076 -0.524 2.781
C -1.494 -0.054 3.160

Structure: COc1ncc(C(=O)O[C@@H]2[C@H](F)C[C@@H]2O)nn1

24
C9H11N3O
C 1.848 0.336 0.635
C -0.701 0.220 0.750
H 2.892 -1.315 -0.315
C 0.313 -0.412 -1.256
C -1.925 -0.464 -1.015
C 0.486 0.053 0.057
O -3.087 -0.737 -1.601
H -4.241 -1.188 0.067
H 1.704 0.691 1.657
C 2.560 1.436 -0.151
N -1.916 -0.032 0.234
C 2.696 -0.934 0.689
H 1.176 -0.580 -1.890
H -5.086 -0.807 -1.459
C -4.260 -0.544 -0.808
C -0.693 0.691 2.116
H -4.340 0.492 -0.486
H 2.744 1.125 -1.180
H 2.199 -1.718 1.258
H 3.656 -0.724 1.159
H 1.970 2.351 -0.174
N -0.860 -0.672 -1.803
N -0.657 1.069 3.210
H 3.523 1.661 0.306

Structure: COc1ncc(C(C)C)c(C#N)n1

27
C10H15NO
C -0.457 4.153 0.125
C -0.995 -2.146 -0.505
H -2.409 0.171 -0.856
H 2.963 1.929 0.276
H 2.368 1.821 1.918
C -1.406 0.342 -0.482
H 1.430 -1.210 0.436
O 0.513 3.151 0.411
H -2.029 -2.107 -0.858
H -0.487 -3.820 -1.783
H 3.064 0.389 1.142
H -1.573 -2.523 1.556
C -0.148 -2.801 -1.594
C -0.962 -2.977 0.777
H -1.329 -3.986 0.591
H -1.353 4.007 0.725
C 2.452 1.273 0.979
C 0.720 -0.416 0.235
H 0.021 5.094 0.374
H 0.058 -3.059 1.155
H -0.204 -2.239 -2.525
H 0.899 -2.848 -1.292
C 0.133 1.876 0.182
H -0.736 4.132 -0.927
N -1.075 1.630 -0.273
C 1.100 0.888 0.464
C -0.561 -0.724 -0.250

Structure: COc1ncc(C(C)C)cc1C

52
C19H30N2O
H -3.333 0.330 -4.578
H -2.439 1.181 -0.468
H 1.479 3.495 3.127
C 2.361 -0.020 -1.854
C -4.056 -0.457 -4.376
H 0.639 1.232 -2.045
H 0.764 -0.641 3.185
H -0.858 1.953 0.738
C -2.897 -1.271 -2.505
H 1.935 1.098 0.310
H 2.242 -2.158 -1.753
C -1.398 -1.638 2.182
C 0.102 2.150 0.267
C 0.832 3.201 1.103
O -3.441 -1.547 -3.694
H -0.135 2.589 -0.704
C 1.238 -1.596 0.714
H -0.934 -2.594 1.949
H -4.429 -0.877 -5.303
C 0.668 1.500 3.046
H -1.343 -2.946 -0.241
H -1.476 0.376 1.561
H 0.260 -0.414 -1.627
H -4.871 -0.043 -3.788
H 0.910 1.475 4.110
H -0.412 1.668 2.992
H 3.206 -2.414 0.524
C 0.523 -0.277 1.079
H 1.210 -2.236 1.598
C 2.691 -1.498 0.229
C -1.702 -0.815 -0.145
H 0.675 -2.123 -0.059
N -2.344 -2.327 -1.906
C 0.957 0.397 -1.418
C -2.371 0.172 -0.855
H 0.127 4.005 1.324
C 0.899 0.844 0.061
H 2.143 0.097 2.430
H 3.863 -1.521 -1.573
H 3.220 -0.684 0.731
H -2.478 -1.783 2.167
C 2.822 -1.356 -1.286
C 1.425 2.671 2.414
H -1.117 -1.369 3.198
H 2.457 2.350 2.252
H 2.399 -0.074 -2.944
H 3.064 0.765 -1.557
C -1.767 -2.081 -0.735
C 1.050 0.132 2.471
H 1.630 3.649 0.507
N -2.968 -0.033 -2.033
C -1.022 -0.539 1.178

Structure: COc1ncc([C@@H](C)[C@]23CCCCC[C@@H]2CCCCC3)cn1

52
C19H30N2O
C 0.585 -1.446 0.485
H 1.599 2.683 -1.270
H 2.967 -1.476 -0.793
O -1.960 0.523 4.978
H 1.648 -1.335 0.715
C -1.203 2.486 -1.074
C 1.150 -1.191 -1.964
H -2.394 -0.219 -2.897
H -3.596 0.669 6.125
H 1.194 1.544 -2.524
H 3.482 1.118 -0.554
H -0.999 1.305 0.714
H -2.995 1.303 -1.025
C 3.109 1.217 -1.578
H -0.688 -3.153 -0.035
C -1.138 -0.676 -1.218
H 0.748 -2.190 -2.138
H 1.535 0.130 2.536
H -1.739 3.320 -0.618
H 3.129 0.090 -3.399
C -0.142 -0.944 1.710
H 0.927 -0.634 -2.877
H 3.676 2.032 -2.033
H -3.951 0.519 4.382
C -1.452 -1.270 2.028
C -2.217 1.572 -1.747
H 1.458 0.805 0.390
H -2.031 -1.940 1.404
H -3.435 -0.905 5.297
C -3.324 0.173 5.200
C -1.624 0.286 -2.310
H -0.820 0.524 -3.011
C 2.673 -1.287 -1.829
C 3.405 -0.059 -2.351
H 1.012 -3.378 -0.432
N -0.102 0.347 3.742
C 1.634 1.621 -1.527
C -0.348 1.825 0.008
H -1.781 -0.531 -0.348
H 0.134 2.621 0.582
H -2.714 2.125 -2.547
C 0.343 -0.575 -0.803
C -1.381 -0.001 3.894
H 0.480 -3.463 1.242
C 0.490 -0.135 2.658
H 3.012 -2.156 -2.398
C 0.787 0.891 -0.471
N -2.089 -0.802 3.108
H -1.309 -1.700 -1.554
H 4.481 -0.244 -2.336
H -0.555 2.926 -1.835
C 0.329 -2.945 0.296

Structure: COc1ncc([C@@H](C)[C@]23CCCCC[C@H]2CCCCC3)cn1

41
C14H21N3O3
H -1.172 -0.589 0.791
N -1.113 2.250 0.028
O -2.362 -1.455 -3.533
C 0.820 0.798 -0.548
H -1.541 3.327 1.865
N 0.455 -2.784 -1.695
C -0.118 1.288 0.575
C 0.456 2.439 1.500
H -2.495 -2.354 -3.851
N 1.696 3.086 1.120
H 1.405 0.353 4.070
H -0.959 -5.726 -3.487
C -0.422 -4.993 -2.895
H 0.189 2.350 -1.440
H 1.816 3.075 0.114
H 2.173 0.658 2.535
H -1.315 0.608 -2.289
C -0.821 -0.336 -2.104
H -0.436 -5.264 -1.842
C -0.788 3.251 1.080
C -0.597 -2.682 -2.464
C 0.313 -0.447 2.367
O -1.109 -3.761 -3.103
H -2.066 1.911 0.045
H -0.573 4.241 0.681
H -1.524 0.616 2.014
H 0.931 -1.162 1.824
C 0.559 2.007 2.959
H 2.490 2.602 1.520
H -0.221 -1.018 3.128
H 1.789 0.552 -0.103
C 1.202 0.623 3.035
C -0.718 0.176 1.421
H 1.148 2.747 3.502
H -0.427 1.980 3.423
C -1.283 -1.476 -2.712
H 1.777 -1.764 -0.480
H 0.611 -4.914 -3.226
C 0.301 -0.422 -1.264
O 1.032 1.864 -1.459
C 0.898 -1.655 -1.102

Structure: COc1ncc([C@@H](O)[C@@]23CCCC[C@]2(N)CN3)cc1O